Molecules heated until they break, 1.5 ps at each temperature, calculated:

SMILES                                                                              first breaks at (K)  bonds broken                         pieces
c1ccc(C2COCCOC(c3ccccc3)CO2)cc1                                                     4000                 C–C and 3 C–O                        C8H8O, C8H8 and 2 CH2O
O=C(O)C#CNC(=O)c1csc(NC(=O)F)c1[SiH2]Cl                                             none up to 4000      none                                 C9H6ClFN2O4SSi
O=S(=O)(SS/N=N/NO)SS/N=N/NO                                                         1800                 2 N–N, 2 N–S and 2 S–S               2 H2NO, SO2 (sulfur dioxide), 2 S2 and 2 N2
CPC12C3C4C1C1(PC)C4C3(PC)C21PC                                                      3200                 4 C–C and C–P                        C6H10P3, C5H7P and CH3
O=S(=O)(NNO)NNO                                                                     3200                 2 N–H, 2 N–O and 2 N–S               H2N2, SO2, H2O (water), N2 (nitrogen), HO and H
CC(C)(C)NC(=O)SS[PH]1=N[PH](B[SiH2]C=O)=NP(c2ccccc2)(c2ccc(OOB[N+](=O)[O-])cc2)=N1  1800                 B–N, O–O and P–H                     C18H25BN4O3P3S2Si, BHO and NO2
CC(C)(C)NSC1CC(SNC(C)(C)C)CC(SNC(C)(C)C)C1                                          3200                 C–C, C–H, 2 C–N and C–S              C10H20N2S2, C4H9, C4H8 and H2NS
SNNSSC1CCCC(SSNNS)C1                                                                3200                 C–C, C–H, C–S, 2 N–H, 3 N–S and S–S  C6H9S2, H2N2S, H2S, N2 (nitrogen), 2 HS and H
CC(C)(P[N+](=O)[O-])c1ccc2c(c1)C1(BC(=O)OO)c3ccccc3C2c2ccccc21                      2500                 O–O                                  C24H20BNO4P and HO
NNC(=O)NC(=O)c1ccc2ccc3c(C(=O)NC(=O)NN)cc(C(=O)NC(=O)NN)c4ccc1c2c34                 3200                 C–N and N–H                          C21H17N7O5 and CH2N2O
O=C(CC(=O)N/C=C/SC(=O)O)N/C=C/SC(=O)O                                               2500                 C–S and O–H                          C8H10N2O4S2 and CO2 (carbon dioxide)
O=S(=O)(C=CS)C=CS                                                                   4000                 2 C–H, 2 C–S and S–H                 C2H3S, C2H2S, SO2 and H

* * *

| SMILES | first breaks at (K) | bonds broken | pieces |
| --- | --- | --- | --- |
| CC(C)(C)NCS[SiH](SCNC(C)(C)C)SCNC(C)(C)C | 2500 | C–S and N–H | C10H26N2S3Si and C5H11N |
| C1CC1C12CC(N[PH]3=N[PH](NC45CC(C6CC6)(C4)C5)=N[PH](NC45CC(C6CC6)(C4)C5)=N3)(C1)C2 | 3200 | 6 C–C, 2 C–H and C–N | C16H28N6P3, C8H10 and H |
| CC(C)(C)NC12CC(NNC3CC3)(C1)C2 | 3200 | 4 C–C and N–N | C10H19N3 and C2H4 (ethylene) |
| O=S(=O)(C(F)(F)NNc1ccc([SiH3])cc1)C(F)(F)NNc1ccc([SiH3])cc1 | 2500 | 2 C–S and N–N | C7H9F2N2Si, C6H8NSi, CHF2N and SO2 |
| NC1CC(N)CC(N)C1 | none up to 4000 | none | C6H15N3 |
| C=CC12CC(C3CCCC(C)C3)(C1)C2 | 4000 | 5 C–C | C9H12, C3H6 and C2H4 |
| CC(C)(C#N)NNC=CS(=O)(=O)NPC(=O)NC=O | 4000 | 3 C–C, N–N and N–P | C2H4N2O2S, C2H3NO2P, C2H3N, CH3 and CHN |
| COC12CC(CC34CC(C5CCCC(SS[N+](=O)[O-])C5)(C3)C4)(C1)C2 | 2500 | C–S and N–S | C18H27O, NO2 and S2 |
| CC(C)(C)N(C#CPCN)c1ccc(S)cc1 | 2500 | C–H, C–N and C–P | C8H7NPS, C4H8 and CH4N |
| CC(C)(NS)C(C(C)(C)NS)(C(C)(C)NS)C(C)(C)NS | 1800 | C–C, C–N and N–S | C10H22N2S2, C3H7N, H2NS and HS |
| [N-]=[N+]=NNN[Si]1(NNN=[N+]=[N-])O[Si](NNN=[N+]=[N-])(NNN=[N+]=[N-])O[Si](NNN=[N+]=[N-])(NNN=[N+]=[N-])O1 | 1800 | 4 N=N, 4 N–H, 5 N–N and N–Si | Si3H8N11O3, HN3, H2N2, 7 N2 (nitrogen) and H |
| c1ccc(C2CC23CC3c2ccccc2)cc1 | 3200 | 3 C–C | C9H8 and C8H8 |